Calculated positions (Å), relaxed molecules. Atoms in the order of the SMILES, hydrogens last

[N-]=[N+]=N[C@H]1C[C@H](S)CO1

Bonds of each atom but hydrogen, with their lengths:
N1: N2 1.132
N2: N1 1.132, N3 1.237
N3: N2 1.237, C4 1.479
C4: N3 1.479, C5 1.514, O9 1.408, H10 1.089
C5: C4 1.514, C6 1.526, H11 1.091, H12 1.085
C6: C5 1.526, S7 1.802, C8 1.528, H13 1.089
S7: C6 1.802, H14 1.339
C8: C6 1.528, O9 1.436, H15 1.088, H16 1.091
O9: C4 1.408, C8 1.436

Angles: N1–N2–N3 174°, N2–N3–C4 113°, N3–C4–C5 107°, N3–C4–O9 112°, C5–C4–O9 106°, C4–C5–C6 101°, C5–C6–S7 117°, C5–C6–C8 102°, S7–C6–C8 115°, C6–C8–O9 106°, C4–O9–C8 110°

atom,x (Å),y (Å),z (Å)
N1,-3.650,1.354,-0.735
N2,-2.573,1.365,-0.386
N3,-1.436,1.429,0.097
C4,-0.419,0.778,-0.757
C5,0.882,0.772,0.017
C6,0.684,-0.462,0.892
S7,2.161,-1.156,1.656
C8,-0.046,-1.409,-0.059
O9,-0.733,-0.572,-1.002
H10,-0.376,1.285,-1.720
H11,1.713,0.617,-0.672
H12,1.044,1.683,0.583
H13,0.036,-0.206,1.729
H14,2.817,-1.397,0.514
H15,-0.765,-2.047,0.450
H16,0.661,-2.034,-0.607

Cl/N=C/C=C\c1ccncc1

Bonds of each atom but hydrogen, with their lengths:
Cl1: N2 1.727
N2: Cl1 1.727, C3 1.284
C3: N2 1.284, C4 1.453, H12 1.086
C4: C3 1.453, C5 1.344, H13 1.082
C5: C4 1.344, C6 1.471, H14 1.083
C6: C5 1.471, C7 1.396, C11 1.394
C7: C6 1.396, C8 1.388, H15 1.081
C8: C7 1.388, N9 1.337, H16 1.082
N9: C8 1.337, C10 1.335
C10: N9 1.335, C11 1.390, H17 1.082
C11: C6 1.394, C10 1.390, H18 1.081

Angles: Cl1–N2–C3 113°, N2–C3–C4 117°, C3–C4–C5 125°, C4–C5–C6 127°, C5–C6–C7 120°, C5–C6–C11 123°, C7–C6–C11 117°, C6–C7–C8 119°, C7–C8–N9 124°, C8–N9–C10 117°, N9–C10–C11 124°, C6–C11–C10 119°

atom,x (Å),y (Å),z (Å)
Cl1,2.592,2.722,2.664
N2,1.544,1.397,3.021
C3,0.922,0.962,1.985
C4,-0.011,-0.135,2.177
C5,-0.664,-0.772,1.190
C6,-0.502,-0.555,-0.256
C7,-1.625,-0.528,-1.084
C8,-1.458,-0.318,-2.446
N9,-0.269,-0.154,-3.034
C10,0.803,-0.205,-2.240
C11,0.742,-0.405,-0.866
H12,1.054,1.401,1.000
H13,-0.205,-0.406,3.206
H14,-1.405,-1.509,1.473
H15,-2.617,-0.653,-0.672
H16,-2.319,-0.281,-3.101
H17,1.761,-0.087,-2.729
H18,1.655,-0.472,-0.291